Vibrations (computed, isolated molecules, harmonic)

NC(=O)c1cc(Br)ccn1, C6H5BrN2O

Vibrational wavenumbers, cm⁻¹: 60, 138, 139, 188, 273, 299, 308, 393, 423, 511, 516, 617, 642, 692, 718, 796, 828, 855, 935, 989, 1010, 1098, 1103, 1120, 1184, 1264, 1300, 1369, 1443, 1500, 1598, 1601, 1624, 1768, 3186, 3223, 3232, 3598, 3746
Zero-point energy: 277 kJ/mol
Entropy at 298.15 K (vibrations below 60 cm^-1 counted as 60): 398.9 J/(mol K)
Rotational constants (GHz): 2.197, 0.476, 0.391

CCOCN(C)[C@@H](C(C)=O)[C@@](C)(OC)c1scnc1S(C)(=O)=O, C14H24N2O5S2

Vibrational wavenumbers, cm⁻¹: 12, 24, 34, 40, 54, 63, 77, 83, 103, 121, 131, 141, 157, 168, 171, 183, 198, 203, 223, 229, 235, 239, 242, 274, 285, 299, 318, 326, 333, 348, 368, 376, 386, 400, 440, 457, 462, 501, 516, 548, 563, 581, 610, 621, 674, 694, 747, 782, 803, 826, 842, 852, 870, 895, 913, 940, 957, 976, 977, 981, 990, 1042, 1051, 1070, 1089, 1095, 1100, 1138, 1141, 1155, 1171, 1182, 1197, 1202, 1207, 1214, 1233, 1248, 1267, 1282, 1316, 1334, 1342, 1360, 1367, 1382, 1396, 1398, 1407, 1418, 1428, 1433, 1449, 1458, 1463, 1465, 1473, 1475, 1476, 1491, 1497, 1497, 1501, 1502, 1508, 1515, 1517, 1525, 1528, 1532, 1760, 3000, 3003, 3006, 3014, 3036, 3041, 3054, 3064, 3067, 3083, 3086, 3092, 3112, 3120, 3126, 3127, 3133, 3136, 3139, 3151, 3164, 3164, 3197, 3227
Zero-point energy: 1008 kJ/mol
Entropy at 298.15 K (vibrations below 60 cm^-1 counted as 60): 721.0 J/(mol K)
Rotational constants (GHz): 0.314, 0.192, 0.159

CCOCN(C)[C@@H](C(C)=O)[C@](C)(OC)c1scnc1S(C)(=O)=O, C14H24N2O5S2

Vibrational wavenumbers, cm⁻¹: 21, 30, 33, 51, 64, 73, 83, 92, 96, 117, 130, 133, 148, 168, 176, 183, 190, 199, 208, 211, 231, 234, 254, 255, 272, 276, 299, 314, 319, 341, 357, 370, 384, 419, 431, 440, 457, 512, 524, 546, 556, 570, 601, 625, 688, 696, 747, 772, 799, 824, 825, 866, 879, 906, 927, 936, 958, 979, 986, 996, 1024, 1046, 1059, 1074, 1098, 1104, 1121, 1131, 1155, 1161, 1165, 1178, 1190, 1197, 1207, 1221, 1240, 1251, 1253, 1278, 1308, 1316, 1342, 1354, 1359, 1372, 1390, 1399, 1403, 1415, 1416, 1447, 1450, 1456, 1461, 1467, 1477, 1483, 1484, 1494, 1498, 1501, 1507, 1509, 1514, 1516, 1522, 1525, 1526, 1535, 1767, 2978, 2985, 3006, 3013, 3016, 3031, 3046, 3048, 3058, 3065, 3067, 3083, 3086, 3129, 3129, 3134, 3136, 3138, 3147, 3166, 3169, 3170, 3200, 3228
Zero-point energy: 1007 kJ/mol
Entropy at 298.15 K (vibrations below 60 cm^-1 counted as 60): 724.0 J/(mol K)
Rotational constants (GHz): 0.317, 0.191, 0.148

COC(C)(C)[C@@]1(C(C)=O)[C@@](C)(OC)[C@H]2SNC[C@]21O, C13H23NO4S

Vibrational wavenumbers, cm⁻¹: 58, 93, 100, 118, 130, 143, 149, 182, 193, 202, 210, 223, 228, 236, 262, 271, 278, 302, 315, 318, 329, 334, 346, 381, 386, 387, 399, 404, 431, 474, 502, 534, 551, 596, 599, 632, 680, 696, 705, 750, 768, 820, 825, 877, 900, 925, 929, 947, 962, 992, 1004, 1017, 1025, 1038, 1061, 1072, 1086, 1101, 1108, 1119, 1154, 1160, 1178, 1183, 1188, 1203, 1218, 1230, 1233, 1242, 1250, 1278, 1293, 1316, 1328, 1388, 1397, 1412, 1414, 1418, 1435, 1472, 1478, 1481, 1484, 1488, 1498, 1500, 1504, 1508, 1512, 1513, 1520, 1521, 1529, 1539, 1716, 3023, 3026, 3043, 3056, 3068, 3072, 3094, 3095, 3104, 3111, 3120, 3131, 3133, 3138, 3142, 3146, 3163, 3167, 3174, 3189, 3196, 3487, 3674
Zero-point energy: 942 kJ/mol
Entropy at 298.15 K (vibrations below 60 cm^-1 counted as 60): 584.8 J/(mol K)
Rotational constants (GHz): 0.510, 0.337, 0.310

COC(C)(C)[C@@]1(C(C)=O)[C@]2(O)CNS[C@H]2[C@@]1(C)OC, C13H23NO4S

Vibrational wavenumbers, cm⁻¹: 54, 73, 101, 124, 133, 146, 156, 170, 181, 188, 196, 226, 228, 240, 254, 261, 270, 281, 290, 302, 317, 333, 342, 366, 385, 387, 392, 414, 420, 462, 510, 518, 534, 586, 615, 621, 622, 654, 684, 746, 761, 809, 834, 891, 902, 916, 939, 954, 969, 988, 998, 1013, 1024, 1027, 1037, 1072, 1086, 1099, 1112, 1141, 1152, 1164, 1176, 1183, 1184, 1212, 1222, 1233, 1238, 1243, 1254, 1272, 1290, 1314, 1345, 1389, 1400, 1418, 1420, 1438, 1438, 1476, 1478, 1481, 1484, 1488, 1491, 1492, 1496, 1502, 1505, 1508, 1516, 1522, 1523, 1541, 1751, 3018, 3028, 3033, 3052, 3054, 3056, 3058, 3079, 3085, 3112, 3128, 3129, 3133, 3134, 3142, 3144, 3150, 3161, 3181, 3182, 3186, 3497, 3698
Zero-point energy: 939 kJ/mol
Entropy at 298.15 K (vibrations below 60 cm^-1 counted as 60): 591.6 J/(mol K)
Rotational constants (GHz): 0.493, 0.342, 0.302

C=C[C@@H]1C[C@H](Cl)CCC1=O, C8H11ClO

Vibrational wavenumbers, cm⁻¹: 63, 71, 109, 183, 216, 235, 299, 326, 356, 436, 457, 459, 569, 651, 710, 769, 804, 861, 906, 924, 941, 994, 999, 1013, 1053, 1085, 1107, 1137, 1153, 1199, 1222, 1258, 1282, 1293, 1317, 1324, 1344, 1368, 1378, 1390, 1468, 1479, 1493, 1510, 1697, 1777, 3015, 3035, 3044, 3051, 3072, 3109, 3113, 3128, 3143, 3171, 3238
Zero-point energy: 459 kJ/mol
Entropy at 298.15 K (vibrations below 60 cm^-1 counted as 60): 413.4 J/(mol K)
Rotational constants (GHz): 1.778, 0.730, 0.554